**Bond lengths and angles, calculated (isolated molecules, atoms numbered as in the SMILES, hydrogens last)**

**Cl[C@@H]1CC[C@H]2CC[C@@H]21**

bond,length (Å)
Cl1-C2,1.797
C2-C3,1.566
C3-C4,1.574
C4-C5,1.516
C5-C6,1.551
C6-C7,1.567
C7-C8,1.544
C8-C2,1.510
C8-C5,1.508
C2-H9,1.085
C3-H10,1.090
C3-H11,1.087
C4-H12,1.091
C4-H13,1.088
C5-H14,1.094
C6-H15,1.090
C6-H16,1.087
C7-H17,1.089
C7-H18,1.087
C8-H19,1.098

angle,value (degrees)
Cl1-C2-C3,111.4
Cl1-C2-C8,111.8
C3-C2-C8,100.3
C2-C3-C4,108.5
C3-C4-C5,100.3
C4-C5-C6,138.7
C4-C5-C8,102.7
C6-C5-C8,87.1
C5-C6-C7,85.9
C6-C7-C8,85.4
C7-C8-C2,140.1
C7-C8-C5,88.2
C2-C8-C5,103.8

**Cl[C@@H]1CC[C@H]2CC[C@H]21**

bond,length (Å)
Cl1-C2,1.803
C2-C3,1.525
C3-C4,1.531
C4-C5,1.528
C5-C6,1.549
C6-C7,1.547
C7-C8,1.550
C8-C2,1.519
C8-C5,1.564
C2-H9,1.087
C3-H10,1.087
C3-H11,1.093
C4-H12,1.090
C4-H13,1.090
C5-H14,1.087
C6-H15,1.088
C6-H16,1.090
C7-H17,1.087
C7-H18,1.090
C8-H19,1.086

angle,value (degrees)
Cl1-C2-C3,109.5
Cl1-C2-C8,109.6
C3-C2-C8,104.5
C2-C3-C4,103.6
C3-C4-C5,104.3
C4-C5-C6,114.8
C4-C5-C8,105.9
C6-C5-C8,89.6
C5-C6-C7,90.4
C6-C7-C8,90.2
C7-C8-C2,113.8
C7-C8-C5,89.8
C2-C8-C5,106.0

**CCO[C@@H](CO)c1ccc(OC(=O)N(N)c2cnon2)cc1**

bond,length (Å)
C1-C2,1.508
C2-O3,1.420
O3-C4,1.417
C4-C5,1.519
C5-O6,1.410
C4-C7,1.508
C7:C8,1.393
C8:C9,1.389
C9:C10,1.385
C10-O11,1.395
O11-C12,1.340
C12=O13,1.204
C12-N14,1.381
N14-N15,1.403
N14-C16,1.387
C16:C17,1.427
C17:N18,1.300
N18:O19,1.363
O19:N20,1.372
C10:C21,1.385
C21:C22,1.390
C22:C7,1.392
N20:C16,1.306
C1-H23,1.088
C1-H24,1.089
C1-H25,1.088
C2-H26,1.094
C2-H27,1.095
C4-H28,1.097
C5-H29,1.095
C5-H30,1.088
O6-H31,0.962
C8-H32,1.081
C9-H33,1.080
N15-H34,1.013
N15-H35,1.014
C17-H36,1.072
C21-H37,1.079
C22-H38,1.082

angle,value (degrees)
C1-C2-O3,108.1
C2-O3-C4,113.1
O3-C4-C5,105.3
O3-C4-C7,112.6
C5-C4-C7,111.1
C4-C5-O6,111.4
C4-C7-C8,120.2
C4-C7-C22,120.6
C8-C7-C22,119.1
C7-C8-C9,120.5
C8-C9-C10,119.1
C9-C10-O11,116.5
C9-C10-C21,121.7
O11-C10-C21,121.7